Distorted molecules, calculated positions (Å), displacements from the relaxed shape (Å), forces (kcal/mol/Å, ±0.2) and work on the way back, half of force times distance (kcal/mol). Atoms in the order of the SMILES, hydrogens last

**CC[C@H]1C=C[C@H](C(=O)O)C=C1**

atom x y z dx dy dz Fx Fy Fz work
C1 -0.206 2.255 -1.518 0.014 -0.011 -0.029 68.1 33.7 72.9 0.8
C2 -1.026 1.231 -1.993 0.066 0.126 -0.051 -89.6 -129.0 8.7 11.3
C3 -0.856 -0.152 -1.142 0.057 0.016 -0.049 -26.9 21.9 34.4 1.4
C4 0.460 -0.782 -1.210 -0.024 -0.082 -0.020 63.3 19.5 38.7 1.9
C5 1.267 -0.839 -0.076 -0.023 0.055 0.073 3.0 -33.8 -91.1 4.3
C6 0.893 -0.561 1.309 -0.002 0.027 0.047 -4.6 -54.4 -9.8 1.0
C7 1.087 -1.918 2.170 -0.043 -0.129 0.011 -4.7 179.4 10.0 11.4
O8 1.482 -2.926 1.776 -0.028 -0.055 -0.029 11.2 -78.0 -2.2 -2.0
O9 0.937 -1.416 3.491 0.068 0.080 0.040 1.6 -74.6 -25.1 3.4
C10 -0.511 -0.099 1.435 0.017 0.013 0.052 79.4 -19.3 63.1 -2.2
C11 -1.226 0.055 0.401 0.096 -0.012 0.073 -75.4 22.1 -107.2 7.7
H12 0.889 1.979 -1.511 0.052 -0.028 0.037 -24.5 2.5 -1.0 0.7
H13 -0.480 2.431 -0.421 -0.044 -0.107 0.036 11.0 7.5 -34.4 1.3
H14 -0.285 3.107 -2.121 0.103 -0.037 -0.009 -3.9 38.1 -10.2 0.9
H15 -0.942 0.895 -3.017 -0.073 0.038 -0.034 10.6 7.0 -10.8 0.1
H16 -2.150 1.355 -1.855 -0.005 -0.042 0.053 29.6 14.4 -4.5 0.5
H17 -1.608 -0.836 -1.539 -0.019 0.083 -0.021 -3.3 0.8 -1.4 -0.1
H18 0.972 -0.939 -2.182 0.130 0.000 0.003 -14.9 -4.4 15.3 0.9
H19 2.264 -1.298 -0.299 -0.017 0.004 -0.001 -17.9 13.8 15.0 -0.2
H20 1.581 0.183 1.635 0.032 -0.010 -0.033 13.8 9.9 24.6 0.2
H21 0.998 -2.280 3.941 -0.039 0.026 -0.008 0.4 14.3 20.2 -0.1
H22 -0.768 0.031 2.465 0.123 -0.056 0.083 -19.7 7.6 4.5 1.2
H23 -2.235 0.395 0.599 0.099 -0.027 0.110 -6.7 1.1 -9.6 0.9

Sum of the work: 45.3 kcal/mol. Energy above the relaxed shape: 45.0 kcal/mol

**CC(=O)/C=C/C(=O)CC1CC1**

atom x y z dx dy dz Fx Fy Fz work
C1 1.489 3.772 1.393 -0.013 0.037 0.056 3.3 -38.1 -9.5 1.0
C2 1.109 3.121 0.036 -0.043 -0.056 0.053 35.7 120.3 -29.8 4.9
O3 1.201 3.815 -1.011 0.012 -0.046 0.010 -6.6 -32.1 44.2 -0.9
C4 0.731 1.783 -0.058 -0.016 0.030 0.074 -26.4 -13.0 -137.7 5.1
C5 0.640 0.951 0.897 -0.023 0.044 -0.006 -4.4 -92.7 91.1 2.3
C6 0.296 -0.539 0.716 0.035 -0.018 -0.081 12.2 11.2 120.7 4.8
O7 0.299 -1.202 1.815 0.066 -0.004 0.010 -2.1 37.4 -89.8 0.6
C8 -0.020 -1.072 -0.610 0.067 0.013 -0.046 -87.6 -7.8 14.3 3.3
C9 -0.526 -2.495 -0.506 0.042 0.009 -0.005 -28.7 -24.8 -11.9 0.7
C10 -1.382 -3.057 -1.677 0.023 -0.022 -0.048 -27.3 176.7 84.4 4.3
C11 -2.003 -2.810 -0.261 0.024 -0.041 0.021 9.8 90.1 -63.8 2.4
H12 0.611 3.672 2.051 -0.039 0.018 0.038 12.4 2.6 1.0 0.2
H13 2.350 3.151 1.789 0.024 -0.026 0.011 -22.7 19.3 -2.2 0.5
H14 1.786 4.814 1.276 0.005 0.037 0.053 -3.0 -6.9 -3.8 0.2
H15 0.484 1.439 -1.170 -0.033 -0.001 -0.028 14.0 19.7 56.4 1.0
H16 0.867 1.219 1.957 -0.028 -0.004 0.045 -6.3 -7.2 -23.0 0.4
H17 -0.832 -0.393 -1.089 0.017 0.056 -0.068 29.3 -25.1 16.8 1.0
H18 0.811 -1.018 -1.207 0.012 -0.022 -0.008 48.9 4.6 -37.5 -0.4
H19 0.125 -3.224 -0.002 0.010 -0.026 0.030 -2.0 12.8 -10.4 0.3
H20 -1.208 -3.949 -1.934 0.056 0.114 -0.008 26.3 -152.9 -48.3 7.8
H21 -1.669 -2.315 -2.437 -0.023 0.044 -0.002 5.2 -14.8 8.6 0.4
H22 -2.724 -1.924 -0.195 -0.045 -0.012 -0.004 28.2 -30.2 -3.8 0.4
H23 -2.316 -3.598 0.302 -0.013 0.017 -0.024 -8.3 -49.1 33.9 0.8

Sum of the work: 41.2 kcal/mol. Energy above the relaxed shape: 40.1 kcal/mol

**CS(=O)(=O)OCCC1CC1**

atom x y z dx dy dz Fx Fy Fz work
C1 -2.778 1.844 1.257 0.000 0.000 0.000 0.3 0.1 -0.1 0.0
S2 -1.069 1.779 1.646 0.000 0.000 0.000 -1.6 -1.2 -0.9 0.0
O3 -0.387 2.849 0.998 0.000 0.000 0.000 0.8 0.7 -0.5 0.0
O4 -0.898 1.596 3.049 0.000 0.000 0.000 0.1 0.0 1.2 0.0
O5 -0.745 0.422 0.901 0.000 0.000 0.000 -1.2 3.4 1.3 0.0
C6 0.628 -0.033 1.035 0.000 0.000 0.000 -9.2 -20.9 1.0 0.0
C7 0.697 -1.361 0.254 -0.057 -0.060 0.030 92.4 89.0 -44.1 6.0
C8 0.564 -1.071 -1.250 0.000 0.000 0.000 -9.1 -11.7 13.6 0.0
C9 1.723 -0.559 -2.055 0.000 0.000 0.000 1.6 -1.2 6.3 0.0
C10 1.246 -1.976 -2.232 0.000 0.000 0.000 -1.7 0.5 -2.1 0.0
H11 -2.886 1.884 0.178 0.000 0.000 0.000 -0.1 -0.1 0.1 0.0
H12 -3.266 0.971 1.677 0.000 0.000 0.000 0.1 0.2 0.0 0.0
H13 -3.157 2.755 1.713 0.000 0.000 0.000 -0.1 0.1 0.1 0.0
H14 0.828 -0.202 2.092 0.000 0.000 0.000 -0.3 2.1 1.2 0.0
H15 1.286 0.747 0.652 0.000 0.000 0.000 1.0 -5.1 -3.6 0.0
H16 0.039 -2.037 0.599 0.000 0.000 0.000 -52.9 -53.5 27.3 0.0
H17 1.753 -1.704 0.404 0.000 0.000 0.000 -19.6 -2.5 0.9 0.0
H18 -0.412 -0.704 -1.534 0.000 0.000 0.000 -0.3 0.4 -1.9 0.0
H19 2.660 -0.411 -1.537 0.000 0.000 0.000 0.0 -0.2 -0.7 0.0
H20 1.527 0.148 -2.846 0.000 0.000 0.000 -0.8 0.1 1.0 0.0
H21 0.725 -2.226 -3.143 0.000 0.000 0.000 0.5 -0.2 -0.6 0.0
H22 1.866 -2.765 -1.832 0.000 0.000 0.000 0.2 -0.1 0.3 0.0

Sum of the work: 6.0 kcal/mol. Energy above the relaxed shape: 5.6 kcal/mol